# Calculated vibrations (isolated molecules, harmonic)

## CC(=O)OCc1cccc([S@](C)=O)c1, C10H12O3S

Vibrational wavenumbers, cm⁻¹: 27, 36, 42, 61, 85, 120, 153, 178, 229, 244, 271, 284, 330, 357, 385, 431, 463, 482, 539, 597, 626, 674, 685, 701, 725, 815, 851, 878, 921, 947, 956, 977, 986, 1007, 1014, 1024, 1063, 1074, 1104, 1107, 1127, 1180, 1247, 1270, 1292, 1330, 1333, 1343, 1398, 1419, 1454, 1463, 1470, 1481, 1488, 1497, 1515, 1626, 1649, 1793, 3042, 3068, 3088, 3144, 3149, 3151, 3157, 3178, 3183, 3183, 3194, 3206
Zero-point energy: 128.0 kcal/mol
Entropy at 298.15 K (vibrations below 60 cm^-1 counted as 60): 506.9 J/(mol K)
Rotational constants (GHz): 1.041, 0.364, 0.299

## CO[C@H]1CCC=C[C@H]1c1ccncc1, C12H15NO

Vibrational wavenumbers, cm⁻¹: 45, 68, 75, 90, 152, 195, 212, 242, 292, 305, 375, 391, 405, 468, 483, 527, 562, 655, 678, 719, 746, 764, 806, 833, 883, 892, 906, 960, 981, 990, 1000, 1003, 1011, 1048, 1062, 1075, 1094, 1108, 1123, 1158, 1164, 1186, 1212, 1228, 1234, 1244, 1263, 1268, 1311, 1330, 1339, 1368, 1377, 1390, 1410, 1426, 1446, 1481, 1484, 1502, 1504, 1519, 1529, 1607, 1645, 1701, 2962, 3001, 3017, 3039, 3050, 3063, 3068, 3103, 3139, 3154, 3168, 3171, 3175, 3198, 3202
Zero-point energy: 155.9 kcal/mol
Entropy at 298.15 K (vibrations below 60 cm^-1 counted as 60): 462.2 J/(mol K)
Rotational constants (GHz): 1.032, 0.565, 0.431

## C=CC[C@H]1CC[C@@H]1C(C)(C)C, C11H20

Vibrational wavenumbers, cm⁻¹: 35, 58, 65, 122, 157, 180, 227, 258, 263, 280, 294, 326, 362, 388, 399, 429, 490, 522, 576, 653, 758, 809, 848, 884, 930, 932, 946, 948, 953, 956, 959, 1004, 1009, 1017, 1042, 1055, 1069, 1110, 1137, 1156, 1220, 1225, 1245, 1253, 1262, 1268, 1269, 1297, 1306, 1315, 1332, 1369, 1398, 1400, 1402, 1428, 1458, 1482, 1488, 1489, 1491, 1492, 1507, 1512, 1514, 1524, 1694, 3003, 3019, 3021, 3023, 3032, 3042, 3055, 3064, 3068, 3095, 3098, 3100, 3102, 3105, 3111, 3115, 3126, 3135, 3144, 3234
Zero-point energy: 178.6 kcal/mol
Entropy at 298.15 K (vibrations below 60 cm^-1 counted as 60): 465.1 J/(mol K)
Rotational constants (GHz): 1.977, 0.607, 0.535